Effects of one substituent, calculated (gas phase, 298.15 K, ±2 kJ/mol)

Bond dissociation enthalpy:

substituent	molecule	product	bond dissociation enthalpy (kJ/mol)
ethyl	CCCOC(=O)CNC(C)=O	CCCO[C]=O + [CH2]NC(C)=O	365
methyl	CCOC(=O)CNC(C)=O	CCO[C]=O + [CH2]NC(C)=O	365
acetyl	CC(=O)COC(=O)CNC(C)=O	CC(=O)CO[C]=O + [CH2]NC(C)=O	372
acetamido	CC(=O)NCOC(=O)CNC(C)=O	CC(=O)NCO[C]=O + [CH2]NC(C)=O	374
methylthio	CSCOC(=O)CNC(C)=O	CSCO[C]=O + [CH2]NC(C)=O	364
cyano	CC(=O)NCC(=O)OCC#N	[CH2]NC(C)=O + N#CCO[C]=O	371
ethynyl	C#CCOC(=O)CNC(C)=O	C#CCO[C]=O + [CH2]NC(C)=O	367
methylsulfonyl	CC(=O)NCC(=O)OCS(C)(=O)=O	[CH2]NC(C)=O + CS(=O)(=O)CO[C]=O	380

substituent	molecule	product	bond dissociation enthalpy (kJ/mol)
vinyl	C=CC1CC(=O)N(C#N)C1	C=CC1[CH]C(=O)N(C#N)C1 + [H]	400
methoxycarbonyl	COC(=O)C1CC(=O)N(C#N)C1	COC(=O)C1[CH]C(=O)N(C#N)C1 + [H]	398
hydroxy	N#CN1CC(O)CC1=O	N#CN1CC(O)[CH]C1=O + [H]	405
ethynyl	C#CC1CC(=O)N(C#N)C1	C#CC1[CH]C(=O)N(C#N)C1 + [H]	404
acetoxy	CC(=O)OC1CC(=O)N(C#N)C1	CC(=O)OC1[CH]C(=O)N(C#N)C1 + [H]	407
hydroxymethyl	N#CN1CC(CO)CC1=O	N#CN1CC(CO)[CH]C1=O + [H]	399
aminomethyl	N#CN1CC(CN)CC1=O	N#CN1CC(CN)[CH]C1=O + [H]	398
H	N#CN1CCCC1=O	N#CN1CC[CH]C1=O + [H]	396

Oxime formation with NO:

substituent	molecule	product	reaction enthalpy (kJ/mol)
amino	NCCC(N)CC=O	NCCC(N)CC=NO + O	-52
aminomethyl	NCCC(CN)CC=O	NCCC(CN)CC=NO + O	-53
4-fluorophenyl	NCCC(CC=O)c1ccc(F)cc1	NCCC(CC=NO)c1ccc(F)cc1 + O	-57
dihydroxyboryl	NCCC(CC=O)B(O)O	NCCC(CC=NO)B(O)O + O	-50
H	NCCCCC=O	NCCCCC=NO + O	-52
acetamido	CC(=O)NC(CC=O)CCN	CC(=O)NC(CC=NO)CCN + O	-58
trifluoromethyl	NCCC(CC=O)C(F)(F)F	NCCC(CC=NO)C(F)(F)F + O	-54